Calculated interaction energies (gas phase, molecules kept rigid in the shapes that they have in contact, zero with the same shapes far apart, from a machine-learned potential, ±0.4 kJ/mol):

**NC(N)CCl and N#Cc1ccccc1, Cl···C**

distance (Å): interaction energy (kJ/mol)
3.17: -15
3.37: -22
3.57: -23
3.77: -22
3.97: -20
4.27: -17
4.57: -13
5.07: -9
5.57: -6
6.57: -3
7.57: -2
9.57: -1

**O=C(O)[C@@H]1CN1 and c1ccncc1, H···N**

1.31: -16
1.51: -54
1.71: -62
1.91: -58
2.11: -50
2.41: -37
2.71: -26
3.21: -15
3.71: -9
4.71: -4
5.71: -2
7.71: -1

**CSCCF and c1cc[nH]c1, S···N**

3.05: -10
3.25: -20
3.45: -22
3.65: -21
3.85: -18
4.15: -14
4.45: -10
4.95: -6
5.45: -4
6.45: -1
7.45: -1
9.45: 0

**C=C(O)CC#N and Clc1ccccc1, O···Cl**

3.01: -14
3.21: -24
3.41: -27
3.61: -25
3.81: -22
4.11: -18
4.41: -14
4.91: -9
5.41: -5
6.41: -3
7.41: -1
9.41: -1

**CNC and COC, H···O**

1.76: -4
1.96: -13
2.16: -15
2.36: -14
2.56: -12
2.86: -9
3.16: -7
3.66: -4
4.16: -2
5.16: -1
6.16: -1
8.16: 0

**O=C[C@@H]1CCN1 and CO, O···H**

1.53: -10
1.73: -27
1.93: -30
2.13: -28
2.33: -24
2.63: -18
2.93: -13
3.43: -7
3.93: -4
4.93: -2
5.93: -1
7.93: 0